Reaction thermochemistry (computed, isolated molecules, 298.15 K, machine-learned potential, ±0.02 eV)

reaction: reaction enthalpy (eV) | Gibbs energy of reaction (eV)
- CCC(CC1CC1)=NC + [H][H] (hydrogen) → CCC(CC1CC1)NC: -0.843 | -0.439